Conformers, computed (gas phase, atoms numbered as in the SMILES, hydrogens last, machine-learned potential, ±0.4 kJ/mol)

**C=C[C@@H](C#CC)N/C=C\C#N**

{"conformer": "1", "shape": "C1-C2-C3-C4 -1°; C2-C3-N7-C8 160°; C3-N7-C8-C9 156°", "energy_above_the_lowest_kj_per_mol": 0.00}
{"conformer": "2", "shape": "C1-C2-C3-C4 1°; C2-C3-N7-C8 -62°; C3-N7-C8-C9 -157°", "energy_above_the_lowest_kj_per_mol": 0.19}
{"conformer": "3", "shape": "C1-C2-C3-C4 124°; C2-C3-N7-C8 -165°; C3-N7-C8-C9 -158°", "energy_above_the_lowest_kj_per_mol": 2.65}
{"conformer": "4", "shape": "C1-C2-C3-C4 122°; C2-C3-N7-C8 63°; C3-N7-C8-C9 162°", "energy_above_the_lowest_kj_per_mol": 2.88}
{"conformer": "5", "shape": "C1-C2-C3-C4 123°; C2-C3-N7-C8 65°; C3-N7-C8-C9 -162°", "energy_above_the_lowest_kj_per_mol": 3.69}

**C=C[C@@H](C#CC)N/C=C/C(C)(C)C**

{"conformer": "1", "shape": "C1-C2-C3-C4 0°; C2-C3-N7-C8 170°; C3-N7-C8-C9 141°; C8-C9-C10-C11 124°", "energy_above_the_lowest_kj_per_mol": 0.00}
{"conformer": "2", "shape": "C1-C2-C3-C4 -139°; C2-C3-N7-C8 173°; C3-N7-C8-C9 -13°; C8-C9-C10-C11 119°", "energy_above_the_lowest_kj_per_mol": 2.06}
{"conformer": "3", "shape": "C1-C2-C3-C4 111°; C2-C3-N7-C8 84°; C3-N7-C8-C9 -15°; C8-C9-C10-C11 119°", "energy_above_the_lowest_kj_per_mol": 2.88}
{"conformer": "4", "shape": "C1-C2-C3-C4 4°; C2-C3-N7-C8 69°; C3-N7-C8-C9 15°; C8-C9-C10-C11 4°", "energy_above_the_lowest_kj_per_mol": 4.06}
{"conformer": "5", "shape": "C1-C2-C3-C4 13°; C2-C3-N7-C8 -73°; C3-N7-C8-C9 14°; C8-C9-C10-C11 3°", "energy_above_the_lowest_kj_per_mol": 5.43}

**C=C[C@@H](C#CC)N/C=C\C(C)(C)C**

{"conformer": "1", "shape": "C1-C2-C3-C4 -1°; C2-C3-N7-C8 167°; C3-N7-C8-C9 146°; C8-C9-C10-C11 178°", "energy_above_the_lowest_kj_per_mol": 0.00}
{"conformer": "2", "shape": "C1-C2-C3-C4 -2°; C2-C3-N7-C8 167°; C3-N7-C8-C9 146°; C8-C9-C10-C11 111°", "energy_above_the_lowest_kj_per_mol": 2.24}
{"conformer": "3", "shape": "C1-C2-C3-C4 -1°; C2-C3-N7-C8 167°; C3-N7-C8-C9 144°; C8-C9-C10-C11 116°", "energy_above_the_lowest_kj_per_mol": 2.25}
{"conformer": "4", "shape": "C1-C2-C3-C4 -125°; C2-C3-N7-C8 72°; C3-N7-C8-C9 -159°; C8-C9-C10-C11 -178°", "energy_above_the_lowest_kj_per_mol": 5.24}
{"conformer": "5", "shape": "C1-C2-C3-C4 119°; C2-C3-N7-C8 71°; C3-N7-C8-C9 153°; C8-C9-C10-C11 -12°", "energy_above_the_lowest_kj_per_mol": 7.28}

**C=C[C@@H](C#CC)N/C=C/C(N)=O**

{"conformer": "1", "shape": "C1-C2-C3-C4 -2°; C2-C3-N7-C8 167°; C3-N7-C8-C9 -10°; C8-C9-C10-N11 -179°; C9-C10-N11-H23 -17°", "energy_above_the_lowest_kj_per_mol": 0.00}
{"conformer": "2", "shape": "C1-C2-C3-C4 -122°; C2-C3-N7-C8 84°; C3-N7-C8-C9 -13°; C8-C9-C10-N11 180°; C9-C10-N11-H23 -16°", "energy_above_the_lowest_kj_per_mol": 1.29}
{"conformer": "3", "shape": "C1-C2-C3-C4 113°; C2-C3-N7-C8 79°; C3-N7-C8-C9 -10°; C8-C9-C10-N11 180°; C9-C10-N11-H23 -170°", "energy_above_the_lowest_kj_per_mol": 2.84}
{"conformer": "4", "shape": "C1-C2-C3-C4 8°; C2-C3-N7-C8 74°; C3-N7-C8-C9 7°; C8-C9-C10-N11 -179°; C9-C10-N11-H23 18°", "energy_above_the_lowest_kj_per_mol": 3.31}
{"conformer": "5", "shape": "C1-C2-C3-C4 0°; C2-C3-N7-C8 160°; C3-N7-C8-C9 155°; C8-C9-C10-N11 178°; C9-C10-N11-H23 16°", "energy_above_the_lowest_kj_per_mol": 4.78}

**C=C[C@@H](C#CC)N/C=C/C1CCC1**

{"conformer": "1", "shape": "C1-C2-C3-C4 -2°; C2-C3-N7-C8 171°; C3-N7-C8-C9 -12°; C8-C9-C10-C11 -129°", "energy_above_the_lowest_kj_per_mol": 0.00}
{"conformer": "2", "shape": "C1-C2-C3-C4 2°; C2-C3-N7-C8 -67°; C3-N7-C8-C9 -143°; C8-C9-C10-C11 -131°", "energy_above_the_lowest_kj_per_mol": 4.32}
{"conformer": "3", "shape": "C1-C2-C3-C4 -1°; C2-C3-N7-C8 170°; C3-N7-C8-C9 140°; C8-C9-C10-C11 116°", "energy_above_the_lowest_kj_per_mol": 4.63}
{"conformer": "4", "shape": "C1-C2-C3-C4 111°; C2-C3-N7-C8 84°; C3-N7-C8-C9 -15°; C8-C9-C10-C11 8°", "energy_above_the_lowest_kj_per_mol": 8.12}
{"conformer": "5", "shape": "C1-C2-C3-C4 116°; C2-C3-N7-C8 171°; C3-N7-C8-C9 140°; C8-C9-C10-C11 129°", "energy_above_the_lowest_kj_per_mol": 9.99}

**C=C[C@@H](C#CC)N/C=C\C1CCC1**

{"conformer": "1", "shape": "C1-C2-C3-C4 -137°; C2-C3-N7-C8 167°; C3-N7-C8-C9 140°; C8-C9-C10-C11 -144°", "energy_above_the_lowest_kj_per_mol": 0.00}
{"conformer": "2", "shape": "C1-C2-C3-C4 2°; C2-C3-N7-C8 -67°; C3-N7-C8-C9 -154°; C8-C9-C10-C11 -174°", "energy_above_the_lowest_kj_per_mol": 0.37}
{"conformer": "3", "shape": "C1-C2-C3-C4 -123°; C2-C3-N7-C8 71°; C3-N7-C8-C9 -150°; C8-C9-C10-C11 147°", "energy_above_the_lowest_kj_per_mol": 1.64}
{"conformer": "4", "shape": "C1-C2-C3-C4 0°; C2-C3-N7-C8 71°; C3-N7-C8-C9 -150°; C8-C9-C10-C11 83°", "energy_above_the_lowest_kj_per_mol": 3.10}
{"conformer": "5", "shape": "C1-C2-C3-C4 -139°; C2-C3-N7-C8 -73°; C3-N7-C8-C9 -158°; C8-C9-C10-C11 -177°", "energy_above_the_lowest_kj_per_mol": 4.82}